## Calculated conformers (isolated molecules, atoms numbered as in the SMILES, hydrogens last, ±0.1 kcal/mol)

### F/C=C\C=N/c1ccc(C(F)(F)F)cc1

conformer  shape                                                  energy above the lowest (kcal/mol)
1          C2-C3-C4-N5 180°; C4-N5-C6-C7 92°; C8-C9-C10-F11 151°  0.00
2          C2-C3-C4-N5 -180°; C4-N5-C6-C7 92°; C8-C9-C10-F11 88°  0.01
3          C2-C3-C4-N5 47°; C4-N5-C6-C7 61°; C8-C9-C10-F11 162°   4.14

### F/C=C\C=N\c1ccc(C(F)(F)F)cc1

conformer  shape                                                    energy above the lowest (kcal/mol)
1          C2-C3-C4-N5 180°; C4-N5-C6-C7 -92°; C8-C9-C10-F11 -152°  0.00
2          C2-C3-C4-N5 -4°; C4-N5-C6-C7 136°; C8-C9-C10-F11 82°     2.89

### Cl[C@@H]1C[C@@H](CC2CC2)[C@@H](/C=N/[C@H]2CNCS2)C1

conformer  shape                                                                           energy above the lowest (kcal/mol)
1          C3-C4-C5-C6 180°; C4-C5-C6-C7 80°; C4-C9-C10-N11 98°; C10-N11-C12-C13 135°      0.00
2          C3-C4-C5-C6 179°; C4-C5-C6-C7 151°; C4-C9-C10-N11 103°; C10-N11-C12-C13 139°    0.03
3          C3-C4-C5-C6 -63°; C4-C5-C6-C7 161°; C4-C9-C10-N11 -108°; C10-N11-C12-C13 142°   0.43
4          C3-C4-C5-C6 -162°; C4-C5-C6-C7 -83°; C4-C9-C10-N11 -114°; C10-N11-C12-C13 147°  0.52
5          C3-C4-C5-C6 -172°; C4-C5-C6-C7 -164°; C4-C9-C10-N11 94°; C10-N11-C12-C13 135°   0.57